Calculated reaction enthalpies from bond strengths (isolated molecules, 298.15 K, bond dissociation enthalpies in kJ/mol, ±3 kJ/mol):

NC(=O)N(O)c1ccnc(C(=C(Cl)c2nnc(O)s2)C(F)F)c1 + C -> CC(F)F + NC(=O)N(O)c1ccnc(C=C(Cl)c2nnc(O)s2)c1: ΔH -11.1 kJ/mol
  broken: C-C in NC(=O)N(O)c1ccnc(C(=C(Cl)c2nnc(O)s2)C(F)F)c1 395.6, C-H in C 438.0
  formed: C-C in CC(F)F 406.2, C-H in NC(=O)N(O)c1ccnc(C=C(Cl)c2nnc(O)s2)c1 438.5

NC(=O)N1CC1(N)C(OCc1ccccc1)c1ncon1 + C -> Cc1ccccc1 + COC(c1ncon1)C1(N)CN1C(N)=O: ΔH 23.3 kJ/mol
  broken: C-C in NC(=O)N1CC1(N)C(OCc1ccccc1)c1ncon1 428.8, C-H in C 438.0
  formed: C-C in Cc1ccccc1 431.1, C-H in COC(c1ncon1)C1(N)CN1C(N)=O 412.4